Isomers, calculated (gas phase, 298.15 K, machine-learned potential, ±0.4 kcal/mol)

C8H14N4O3S

isomer,ΔH relative to the lowest isomer listed (kcal/mol)
COC[C@@H](C)O/N=C/c1nsc(CNO)n1,0.0
COC[C@@H](C)O/N=C\c1nsc(CNO)n1,1.8

C6H5BrN2O2

isomer,ΔH relative to the lowest isomer listed (kcal/mol)
N#CC[C@@H]1C(=O)NC(=O)[C@H]1Br,0.0
COC(=O)c1cnc(Br)nc1,17.6
COC(=O)c1cnc(Br)cn1,22.8
COC(=O)c1ncc(Br)cn1,23.8
COC(=O)c1ncncc1Br,24.2